# Proton affinities of C#CC1COC(C2CC2)C1, computed (isolated molecules, 298.15 K, ±2 kJ/mol)

ion formed: atom | proton affinity (kJ/mol)
- C#CC1C[OH+]C(C2CC2)C1: O | 847.9